Geometry, calculated (gas phase, Å, at the energy minimum):

24
C6H12F3O2P
F -0.653 3.684 1.957
C -0.533 -0.777 0.018
H -1.931 -1.532 -2.568
H 1.073 0.264 0.988
C 0.020 2.534 1.908
C 1.645 -0.596 -1.781
H 0.135 -0.069 3.056
H 1.824 -1.614 -1.442
P -0.135 -0.161 -1.690
H -1.711 1.400 1.477
H -0.750 1.886 0.070
C -0.699 1.501 1.088
H 1.965 -0.492 -2.818
F 1.236 2.801 1.416
O -0.028 -2.085 0.209
H -0.570 -1.450 -3.683
O -0.273 -0.547 2.332
F 0.205 2.133 3.184
C -0.845 -1.561 -2.635
H -0.087 -2.259 1.155
H -1.631 -0.784 0.089
H -0.484 -2.517 -2.261
H 2.235 0.097 -1.183
C -0.008 0.144 1.114

Structure: CP(C)[C@@H](O)[C@H](O)CC(F)(F)F

24
C6H13F2O2P
C -0.963 -2.581 -1.235
H 2.180 1.750 0.651
H 1.010 -2.425 -0.485
H -0.145 3.965 0.094
H -1.199 2.985 -0.923
P -0.256 1.689 0.898
C -0.133 0.196 -0.199
C -0.222 -1.071 0.663
H -1.019 0.228 -0.841
O -1.508 -1.160 1.256
F -0.630 -1.765 -2.292
H 0.554 -1.020 1.435
H 1.693 1.011 2.191
O 1.054 0.228 -0.974
H -0.147 -3.193 0.604
C -0.006 -2.370 -0.096
C 1.478 1.807 1.480
H -1.692 -0.316 1.685
F -0.863 -3.853 -1.696
H -2.003 -2.384 -0.987
H 0.567 2.844 -1.089
H 0.900 -0.316 -1.752
C -0.251 2.993 -0.386
H 1.600 2.757 1.999

Structure: CP(C)[C@@H](O)[C@@H](O)CC(F)F

24
C6H13F2O2P
C -2.447 -0.230 -1.341
H 2.612 -2.033 0.582
H -0.412 -1.654 1.627
H 3.018 1.898 -0.335
H -2.677 -0.906 0.646
H 1.787 1.214 -1.412
O -0.115 -1.760 0.716
O -1.142 0.475 2.056
H 2.666 -1.172 -0.969
C 2.824 -1.078 0.107
C 1.987 1.553 -0.394
H -0.836 1.480 0.261
H -1.860 -1.086 -1.669
C -2.401 0.018 0.140
C -1.037 0.472 0.635
H 1.342 2.401 -0.168
H -0.307 0.795 2.415
H 0.156 -0.531 -0.871
F -3.731 -0.434 -1.734
P 1.741 0.207 0.833
H -3.144 0.775 0.384
F -1.994 0.866 -2.019
H 3.865 -0.820 0.293
C 0.105 -0.451 0.218

Structure: CP(C)[C@@H](O)[C@H](O)CC(F)F

28
C8H17O2P
H 0.458 -0.508 -1.622
C 2.328 -1.450 0.945
H 1.936 -2.118 1.715
C -1.051 1.363 -2.933
H -0.357 -1.018 2.030
H -0.221 -2.230 -0.002
C -0.604 -0.700 -1.438
P 1.473 0.177 0.950
C -1.392 0.555 -1.719
H 3.389 -1.288 1.131
C -0.777 -1.291 -0.037
C 1.733 0.653 2.702
H 2.761 0.984 2.840
H -1.857 1.805 -3.497
H 0.276 1.960 -1.257
H -2.446 0.492 -1.484
C -0.282 -0.421 1.117
O -1.161 0.684 1.334
H -0.917 -1.473 -2.143
H 2.230 -1.930 -0.028
H -2.529 -0.865 0.634
H -1.374 2.741 -1.222
H -1.117 1.240 0.548
H 1.070 1.482 2.944
O -2.135 -1.629 0.200
H -0.206 1.037 -3.522
C -0.758 1.922 -1.567
H 1.530 -0.175 3.382

Structure: CP(C)[C@@H](O)[C@@H](O)CC1CC1

28
C8H17O2P
C 0.953 1.128 -1.403
C -2.344 -1.736 0.226
H -2.602 -1.351 -0.759
C 0.398 2.526 0.721
H 1.959 1.106 -0.978
H 1.057 1.347 -2.467
P -0.629 -2.399 0.231
H 1.862 3.582 -0.573
H 0.612 -2.952 2.228
C 0.142 2.198 -0.725
C 0.300 -0.781 0.154
H 0.746 -2.006 -2.035
O 1.618 -0.954 0.646
O 1.147 -1.131 -2.067
H -0.444 2.792 1.343
H -0.741 -1.876 2.622
C -0.433 -2.733 2.021
C 0.338 -0.256 -1.280
H 2.136 -1.281 -0.099
H 1.178 1.968 1.218
C 0.808 3.492 -0.356
H -0.684 -0.228 -1.677
H -0.887 2.277 -1.056
H -3.040 -2.541 0.459
H -1.033 -3.599 2.296
H 0.242 4.405 -0.460
H -0.193 -0.056 0.806
H -2.467 -0.940 0.964

Structure: CP(C)[C@@H](O)[C@H](O)CC1CC1

34
C12H19O2P
C 0.257 1.869 1.405
P 2.173 -1.771 0.560
H 0.246 1.608 -2.457
H -0.626 1.476 1.912
H 0.816 -0.157 -0.568
C 0.859 -0.461 0.483
H 2.035 -1.897 2.987
C -0.128 2.530 0.077
O -0.391 -0.979 0.910
C -2.841 0.211 -2.354
C -1.596 0.577 -2.850
C 1.756 -2.554 2.164
C -3.214 0.614 -1.075
C -0.726 1.331 -2.068
H 1.993 -3.915 -0.549
H -4.185 0.344 -0.684
C -1.078 1.729 -0.779
H 2.334 -3.473 2.260
H 0.388 -3.181 -0.322
C 1.293 0.758 1.308
C 1.426 -2.986 -0.588
H -3.516 -0.379 -2.957
O 2.462 1.328 0.736
H -2.644 1.684 0.692
H 1.500 0.421 2.332
H 0.694 -2.781 2.227
H 0.683 2.631 2.058
H 0.779 2.747 -0.486
H -1.298 0.274 -3.844
H -0.598 3.490 0.304
H 3.098 0.617 0.600
H -1.084 -0.471 0.473
C -2.340 1.368 -0.298
H 1.473 -2.604 -1.608

Structure: CP(C)[C@@H](O)[C@@H](O)CCc1ccccc1